Calculated reaction energies (isolated molecules, 298.15 K, ±2 kJ/mol):

| reaction | ΔH (kJ/mol) |
| --- | --- |
| [N-]=[N+]=CCc1cccs1 + C ⇌ CC=[N+]=[N-] + Cc1cccs1 | 9 |
| [N-]=[N+]=CCc1cccs1 + O[N+](=O)[O-] ⇌ [N-]=[N+]=CCc1ccc([N+](=O)[O-])s1 + O | -112 |
| [N-]=[N+]=CCc1cccs1 + ClCl ⇌ [N-]=[N+]=CCc1sccc1Cl + Cl | -119 |
| [N-]=[N+]=CCc1cccs1 + C ⇌ C=[N+]=[N-] + CCc1cccs1 | 8 |
| C#CCC(N)C#N + ClCl ⇌ C#CCC(N)(Cl)C#N + Cl | -121 |
| C#CCC(N)C#N + O ⇌ C#CCC(N)C(N)=O | -91 |
| C#CCC(N)C#N + C ⇌ C#CCC + N#CCN | 19 |
| C#CCC(N)C#N + [H][H] ⇌ C=CCC(N)C#N | -173 |
| C#CCC(N)CC + ClCl ⇌ C#CCC(N)(Cl)CC + Cl | -149 |
| C#CCC(N)CC + ClCl ⇌ C#CCC(N)CCCl + Cl | -123 |
| C#CCC(N)CC + [H][H] ⇌ C=CCC(N)CC | -166 |
| C#CCC(N)CC + C ⇌ C#CCC + CCCN | 29 |
| C#CCC(N)CC#C + ClCl ⇌ C#CCC(N)(Cl)CC#C + Cl | -144 |
| C#CCC(N)CC#C + [H][H] ⇌ C#CCC(N)CC=C | -168 |
| C#CCC(N)CC#C + C ⇌ C#C + C#CCC(N)CC | 33 |
| C#CCC(N)CC#C + C ⇌ C#CC + C#CCC(C)N | 10 |